Conformers (computed, gas phase, atoms numbered as in the SMILES, hydrogens last, ±0.1 kcal/mol)

C#CC/C=C(\c1ccc([N+](=O)[O-])cc1)C1CC1:

conformer: shape | relative energy (kcal/mol)
1: C2-C3-C4-C5 -107°; C4-C5-C6-C7 49°; C8-C9-N10-O11 -180°; C4-C5-C15-C16 88° | 0.00
2: C2-C3-C4-C5 106°; C4-C5-C6-C7 129°; C8-C9-N10-O11 -179°; C4-C5-C15-C16 30° | 0.50
3: C2-C3-C4-C5 120°; C4-C5-C6-C7 84°; C8-C9-N10-O11 178°; C4-C5-C15-C16 -25° | 1.56

C=C/C=C(\C(N)=O)c1ccccc1:

1: C1-C2-C3-C4 180°; C3-C4-C5-N6 151°; C4-C5-N6-H18 -1°; C3-C4-C8-C9 133° | 0.00
2: C1-C2-C3-C4 -179°; C3-C4-C5-N6 70°; C4-C5-N6-H18 174°; C3-C4-C8-C9 146° | 0.94
3: C1-C2-C3-C4 -177°; C3-C4-C5-N6 61°; C4-C5-N6-H18 179°; C3-C4-C8-C9 -154° | 1.45
4: C1-C2-C3-C4 36°; C3-C4-C5-N6 80°; C4-C5-N6-H18 -175°; C3-C4-C8-C9 146° | 3.99
5: C1-C2-C3-C4 -36°; C3-C4-C5-N6 113°; C4-C5-N6-H18 169°; C3-C4-C8-C9 -33° | 5.33

C=CC[C@@H](C=C)S/C=C/Br:

1: C1-C2-C3-C4 118°; C2-C3-C4-C5 65°; C3-C4-C5-C6 -128°; C3-C4-S7-C8 176°; C4-S7-C8-C9 -138° | 0.00
2: C1-C2-C3-C4 -117°; C2-C3-C4-C5 173°; C3-C4-C5-C6 -128°; C3-C4-S7-C8 175°; C4-S7-C8-C9 -138° | 0.42
3: C1-C2-C3-C4 115°; C2-C3-C4-C5 -61°; C3-C4-C5-C6 -127°; C3-C4-S7-C8 172°; C4-S7-C8-C9 -139° | 0.60
4: C1-C2-C3-C4 -134°; C2-C3-C4-C5 66°; C3-C4-C5-C6 14°; C3-C4-S7-C8 -66°; C4-S7-C8-C9 136° | 1.10
5: C1-C2-C3-C4 126°; C2-C3-C4-C5 178°; C3-C4-C5-C6 -123°; C3-C4-S7-C8 180°; C4-S7-C8-C9 175° | 1.20

C=CC[C@@H](C=C)S/C=C\Br:

1: C1-C2-C3-C4 117°; C2-C3-C4-C5 64°; C3-C4-C5-C6 -124°; C3-C4-S7-C8 176°; C4-S7-C8-C9 -179° | 0.00
2: C1-C2-C3-C4 -121°; C2-C3-C4-C5 64°; C3-C4-C5-C6 -125°; C3-C4-S7-C8 177°; C4-S7-C8-C9 -176° | 0.25
3: C1-C2-C3-C4 116°; C2-C3-C4-C5 68°; C3-C4-C5-C6 14°; C3-C4-S7-C8 -68°; C4-S7-C8-C9 165° | 1.10
4: C1-C2-C3-C4 7°; C2-C3-C4-C5 70°; C3-C4-C5-C6 -132°; C3-C4-S7-C8 178°; C4-S7-C8-C9 -174° | 1.25

NC[C@@H]1CCN[C@@H]1C#C[C@H]1Sc2ncncc2N1C(=O)O:

1: H22-N1-C2-C3 -56°; N1-C2-C3-C4 -19°; C17-N18-C19-O20 -4°; N18-C19-O21-H36 -153°; hydrogen bond O21-H···N1 1.73 Å | 0.00
2: H22-N1-C2-C3 -74°; N1-C2-C3-C4 178°; C17-N18-C19-O20 -8°; N18-C19-O21-H36 179° | 1.63
3: H22-N1-C2-C3 69°; N1-C2-C3-C4 177°; C17-N18-C19-O20 -8°; N18-C19-O21-H36 179° | 2.19
4: H22-N1-C2-C3 -75°; N1-C2-C3-C4 177°; C17-N18-C19-O20 177°; N18-C19-O21-H36 -178° | 3.02
5: H22-N1-C2-C3 174°; N1-C2-C3-C4 -63°; C17-N18-C19-O20 -4°; N18-C19-O21-H36 180° | 3.17

NC[C@@H]1CCN[C@H]1C#C[C@@H]1Sc2ncncc2N1C(=O)O:

1: H22-N1-C2-C3 -170°; N1-C2-C3-C4 -179°; C17-N18-C19-O20 2°; N18-C19-O21-H36 -180° | 0.00
2: H22-N1-C2-C3 -177°; N1-C2-C3-C4 -64°; C17-N18-C19-O20 2°; N18-C19-O21-H36 -180° | 1.06
3: H22-N1-C2-C3 66°; N1-C2-C3-C4 -64°; C17-N18-C19-O20 2°; N18-C19-O21-H36 -180° | 1.13
4: H22-N1-C2-C3 39°; N1-C2-C3-C4 54°; C17-N18-C19-O20 2°; N18-C19-O21-H36 -180° | 1.32
5: H22-N1-C2-C3 -66°; N1-C2-C3-C4 -63°; C17-N18-C19-O20 3°; N18-C19-O21-H36 180° | 1.73